A molecule relaxed and distorted: calculated positions (Å); atoms in the order of the SMILES, hydrogens last

## C#C[C@@H](CO)Cc1ccc(C(F)(F)F)cc1

4549 meV higher:
Positions:
C1 -0.306 2.794 -3.857
C2 0.050 1.900 -2.933
C3 0.419 1.230 -1.908
C4 1.111 2.107 -0.772
O5 0.152 3.160 -0.256
C6 -0.877 0.589 -1.261
C7 -0.573 -0.366 -0.105
C8 -0.750 0.097 1.249
C9 -0.422 -0.904 2.216
C10 -0.009 -2.057 1.990
C11 0.381 -3.097 3.229
F12 -0.219 -2.699 4.237
F13 1.730 -2.995 3.518
F14 0.037 -4.455 2.838
C15 0.021 -2.515 0.747
C16 -0.229 -1.682 -0.438
H17 -0.604 3.302 -4.750
H18 1.171 0.481 -1.981
H19 1.923 2.568 -1.164
H20 1.341 1.467 0.137
H21 -0.029 3.726 -0.998
H22 -1.536 1.351 -0.847
H23 -1.387 0.084 -2.136
H24 -0.975 1.232 1.424
H25 -0.511 -0.440 3.297
H26 0.516 -3.561 0.462
H27 -0.043 -2.053 -1.437

Relaxed:
Positions:
C1 -0.296 2.795 -3.898
C2 0.008 2.078 -2.977
C3 0.348 1.266 -1.806
C4 1.032 2.151 -0.758
O5 0.173 3.163 -0.272
C6 -0.918 0.582 -1.253
C7 -0.611 -0.353 -0.118
C8 -0.716 0.071 1.206
C9 -0.408 -0.789 2.253
C10 0.012 -2.085 1.980
C11 0.391 -3.003 3.103
F12 -0.266 -2.717 4.231
F13 1.701 -2.921 3.387
F14 0.142 -4.284 2.808
C15 0.124 -2.523 0.666
C16 -0.187 -1.657 -0.374
H17 -0.557 3.404 -4.727
H18 1.065 0.497 -2.107
H19 1.941 2.579 -1.187
H20 1.308 1.547 0.102
H21 -0.072 3.719 -1.017
H22 -1.608 1.357 -0.926
H23 -1.395 0.035 -2.066
H24 -1.039 1.082 1.415
H25 -0.500 -0.455 3.277
H26 0.440 -3.535 0.458
H27 -0.111 -2.003 -1.397